Enthalpies of isomers (computed, gas phase, 298.15 K, from a machine-learned potential, ±1.3 kJ/mol)

C16H27N3O3SSi

isomer                                                          ΔH relative to the lowest isomer listed (kJ/mol)
C[C@@H](O)[Si](C)(C)c1csnc1NC(=O)N[C@@H]1COC[C@H]2CCC[C@H]21    0.0
C[C@@H](O)[Si](C)(C)c1csnc1NC(=O)N[C@@H]1COC[C@@H]2CCC[C@H]21   3.7
C[C@@H](O)[Si](C)(C)c1csnc1NC(=O)N[C@@H]1COC[C@@H]2CCC[C@@H]21  10.4
C[C@@H](O)[Si](C)(C)c1csnc1NC(=O)N[C@@H]1COC[C@H]2CCC[C@@H]21   14.6

C10H11N3O3

isomer                         ΔH relative to the lowest isomer listed (kJ/mol)
NC(=O)/C=N/OC(=O)Cc1ccc(N)cc1  0.0
NC(=O)/C=N\OC(=O)Cc1ccc(N)cc1  8.1